Bonds broken and formed (computed, isolated molecules, 298.15 K, bond dissociation enthalpies in kcal/mol, machine-learned potential, ±0.5 kcal/mol)

N#CCN=[N+]=[N-] + hydrogen peroxide, OO -> [N-]=[N+]=NCO + N#CO; broken C-C in N#CCN=[N+]=[N-] 106.5, O-O in hydrogen peroxide, OO 50.1; formed C-O in [N-]=[N+]=NCO 89.3, C-O in N#CO 117.6; ΔH 156.6 - 206.9 = -50.3 kcal/mol

O=Cc1cscc1C=O + ammonia, N -> NC(=O)c1cscc1C=O + hydrogen, [H][H]; broken C-H in O=Cc1cscc1C=O 90.8, N-H in ammonia, N 107.2; formed C-N in NC(=O)c1cscc1C=O 101.8, H-H in hydrogen, [H][H] 104.1; ΔH 198.0 - 205.9 = -7.9 kcal/mol